Calculated positions (Å), relaxed molecules. Atoms in the order of the SMILES, hydrogens last

29
C13H14OS
C 2.809 0.647 1.403
C 2.778 0.159 0.166
C 2.200 0.858 -1.039
C 1.558 2.139 -0.718
C 1.018 3.188 -0.465
C 0.364 4.460 -0.173
O 1.331 -0.011 -1.758
C 0.159 -0.365 -1.041
C -0.642 -1.257 -1.925
C -1.582 -2.128 -1.532
C -2.031 -2.360 -0.168
C -1.948 -1.574 0.959
C -2.521 -2.181 2.106
C -3.038 -3.418 1.842
S -2.831 -3.845 0.201
H 2.392 1.618 1.630
H 3.259 0.085 2.209
H 3.198 -0.815 -0.055
H 3.011 1.048 -1.744
H -0.313 4.735 -0.979
H 1.101 5.254 -0.063
H -0.210 4.398 0.749
H -0.400 0.543 -0.783
H 0.416 -0.872 -0.104
H -0.415 -1.177 -2.981
H -2.059 -2.731 -2.295
H -1.524 -0.583 0.960
H -2.555 -1.719 3.080
H -3.527 -4.094 2.523

Bonds of each atom but hydrogen, with their lengths:
C1: C2 1.330, H16 1.081, H17 1.081
C2: C1 1.330, C3 1.508, H18 1.083
C3: C2 1.508, C4 1.468, O7 1.424, H19 1.091
C4: C3 1.468, C5 1.207
C5: C4 1.207, C6 1.460
C6: C5 1.460, H20 1.088, H21 1.089, H22 1.088
O7: C3 1.424, C8 1.419
C8: O7 1.419, C9 1.490, H23 1.097, H24 1.096
C9: C8 1.490, C10 1.340, H25 1.083
C10: C9 1.340, C11 1.455, H26 1.083
C11: C10 1.455, C12 1.377, S15 1.727
C12: C11 1.377, C13 1.419, H27 1.078
C13: C12 1.419, C14 1.366, H28 1.079
C14: C13 1.366, S15 1.708, H29 1.077
S15: C11 1.727, C14 1.708

Double bonds: C1=C2, C9=C10
Triple bond: C4#C5
Aromatic bonds: C11:C12, C11:S15, C12:C13, C13:C14, C14:S15

SMILES: C=C[C@H](C#CC)OC/C=C\c1cccs1

---

20
C6H6F3NO4
N -5.094 -2.006 0.392
C -4.164 -1.343 0.566
C -2.961 -0.543 0.783
C -1.719 -1.418 0.666
O -0.550 -0.662 1.001
C -0.100 0.124 0.027
O -0.582 0.259 -1.063
O 0.991 0.755 0.493
C 1.645 1.568 -0.456
O 2.467 0.795 -1.303
C 3.721 0.566 -0.855
F 3.740 -0.045 0.327
F 4.411 1.701 -0.716
F 4.333 -0.193 -1.739
H -3.006 -0.094 1.774
H -2.925 0.252 0.041
H -1.745 -2.227 1.388
H -1.623 -1.819 -0.339
H 0.926 2.048 -1.106
H 2.232 2.278 0.117

Bonds of each atom but hydrogen, with their lengths:
N1: C2 1.155
C2: N1 1.155, C3 1.461
C3: C2 1.461, C4 1.524, H15 1.089, H16 1.088
C4: C3 1.524, O5 1.432, H17 1.085, H18 1.086
O5: C4 1.432, C6 1.330
C6: O5 1.330, O7 1.199, O8 1.344
O7: C6 1.199
O8: C6 1.344, C9 1.410
C9: O8 1.410, O10 1.411, H19 1.082, H20 1.085
O10: C9 1.411, C11 1.351
C11: O10 1.351, F12 1.331, F13 1.336, F14 1.316
F12: C11 1.331
F13: C11 1.336
F14: C11 1.316

Double bond: C6=O7
Triple bond: N1#C2

SMILES: N#CCCOC(=O)OCOC(F)(F)F